Computed enthalpies of isomers (isolated molecules, 298.15 K)

C8H17N2O2P (±0.02 eV)

{"isomer": "CC(=O)CCNC(=O)[C@H](N)P(C)C", "enthalpy_above_the_lowest_of_these_ev": 0.000}
{"isomer": "CO/C(CP(C)C)=N/CNC(C)=O", "enthalpy_above_the_lowest_of_these_ev": 0.613}
{"isomer": "CO/C(CNC(C)=O)=N/CP(C)C", "enthalpy_above_the_lowest_of_these_ev": 0.720}
{"isomer": "CP(C)[C@H]1CCC[C@@H]1/C(=N/O)NO", "enthalpy_above_the_lowest_of_these_ev": 3.410}

C6H11BO3S (±0.009 eV)

{"isomer": "C=C[C@H](OC/C=C/S)B(O)O", "enthalpy_above_the_lowest_of_these_ev": 0.000}
{"isomer": "C=C[C@H](OC/C=C\\S)B(O)O", "enthalpy_above_the_lowest_of_these_ev": 0.004}

C7H15NO (±0.008 eV)

{"isomer": "CCC/C(=N\\CC)OC", "enthalpy_above_the_lowest_of_these_ev": 0.000}
{"isomer": "CCC/C(=N/CC)OC", "enthalpy_above_the_lowest_of_these_ev": 0.174}

C10H18N2O5 (±0.012 eV)

{"isomer": "COC(=O)[C@]1(N(C)C)C[C@@H](O)CC[C@@H]1[N+](=O)[O-]", "enthalpy_above_the_lowest_of_these_ev": 0.000}
{"isomer": "COC(=O)[C@]1(N(C)C)C[C@@H](O)CC[C@H]1[N+](=O)[O-]", "enthalpy_above_the_lowest_of_these_ev": 0.073}
{"isomer": "COC(=O)[C@]1(N(C)C)C[C@H](O)CC[C@H]1[N+](=O)[O-]", "enthalpy_above_the_lowest_of_these_ev": 0.093}
{"isomer": "COC(=O)[C@]1(N(C)C)C[C@H](O)CC[C@@H]1[N+](=O)[O-]", "enthalpy_above_the_lowest_of_these_ev": 0.109}

C8H17F2NSi (±0.02 eV)

{"isomer": "C[Si](C)(C)N1CCC[C@H]1C(F)F", "enthalpy_above_the_lowest_of_these_ev": 0.000}
{"isomer": "C[Si](C)(C)C(F)(F)[C@H]1CCNC1", "enthalpy_above_the_lowest_of_these_ev": 0.833}

C15H20ClN3O2 (±0.013 eV)

{"isomer": "CCOc1nc(C#CN)cnc1[C@](C)(CCl)C/C=C\\OC", "enthalpy_above_the_lowest_of_these_ev": 0.000}
{"isomer": "CCOc1nc(C#CN)cnc1[C@](C)(CCl)C/C=C/OC", "enthalpy_above_the_lowest_of_these_ev": 0.025}